# Computed conformers (gas phase, atoms numbered as in the SMILES, hydrogens last, ±0.4 kJ/mol)

## Cc1ccc(CBP(C)C)cc1

conformer: shape | energy above the lowest (kJ/mol)
- 1: C4-C5-C6-B7 77°; C5-C6-B7-P8 106°; C6-B7-P8-C9 -32° | 0.00
- 2: C4-C5-C6-B7 75°; C5-C6-B7-P8 104°; C6-B7-P8-C9 -145° | 0.14
- 3: C4-C5-C6-B7 -87°; C5-C6-B7-P8 112°; C6-B7-P8-C9 39° | 4.48
- 4: C4-C5-C6-B7 85°; C5-C6-B7-P8 111°; C6-B7-P8-C9 40° | 4.51
- 5: C4-C5-C6-B7 -75°; C5-C6-B7-P8 111°; C6-B7-P8-C9 155° | 4.63

## Cc1ccc(CB[N+](=O)[O-])cc1

- 1: C4-C5-C6-B7 93°; C5-C6-B7-N8 99°; C6-B7-N8-O9 97° | 0.00
- 2: C4-C5-C6-B7 -85°; C5-C6-B7-N8 99°; C6-B7-N8-O9 -81° | 0.06
- 3: C4-C5-C6-B7 76°; C5-C6-B7-N8 169°; C6-B7-N8-O9 89° | 4.61

## ClBCC1CC1

- 1: Cl1-B2-C3-C4 0°; B2-C3-C4-C5 86° | 0.00
- 2: Cl1-B2-C3-C4 178°; B2-C3-C4-C5 -157° | 2.61
- 3: Cl1-B2-C3-C4 118°; B2-C3-C4-C5 -83° | 3.04
- 4: Cl1-B2-C3-C4 -180°; B2-C3-C4-C5 36° | 3.88
- 5: Cl1-B2-C3-C4 64°; B2-C3-C4-C5 156° | 4.60

14
ClBCC1CC1 conformer 1, 0.00 kJ/mol
Cl -1.8045 1.9355 1.3031
B -0.1818 2.0917 0.6741
C 0.6538 0.8519 0.2423
C 0.0180 -0.5066 0.3709
C -0.8426 -1.0224 -0.7438
C 0.5032 -1.6456 -0.4777
H 0.2457 3.1974 0.6002
H 0.9600 1.0274 -0.7980
H 1.5994 0.8989 0.7991
H -0.3097 -0.7656 1.3686
H -1.7245 -1.5900 -0.4912
H -0.9405 -0.4003 -1.6220
H 1.2985 -1.4377 -1.1786
H 0.5249 -2.6346 -0.0470

14
ClBCC1CC1 conformer 2, 2.61 kJ/mol
Cl -2.9746 0.9187 2.0233
B -1.4962 1.0993 1.1019
C -0.5752 -0.1365 0.8757
C 0.6469 0.1190 0.0295
C 1.3203 -1.0201 -0.6770
C 0.5445 0.0047 -1.4640
H -1.2633 2.1907 0.6958
H -0.2932 -0.5279 1.8612
H -1.1785 -0.9373 0.4319
H 1.3019 0.8999 0.3932
H 2.3962 -1.0116 -0.7597
H 0.8805 -2.0001 -0.5637
H -0.4084 -0.2988 -1.8735
H 1.0990 0.7000 -2.0746

14
ClBCC1CC1 conformer 3, 3.04 kJ/mol
Cl 1.8618 2.7459 -0.0427
B 0.2925 2.0598 0.3089
C -0.3199 0.9365 -0.5792
C -0.5074 -0.3118 0.2658
C 0.6674 -1.2258 0.4782
C -0.4860 -1.6624 -0.3864
H -0.2521 2.4740 1.2802
H -1.2937 1.2619 -0.9607
H 0.3104 0.7051 -1.4393
H -1.1790 -0.2009 1.1065
H 0.7875 -1.7000 1.4398
H 1.5904 -0.9627 -0.0182
H -1.1426 -2.4262 0.0013
H -0.3293 -1.6932 -1.4543

14
ClBCC1CC1 conformer 4, 3.88 kJ/mol
Cl -2.1060 2.7969 0.3980
B -0.8413 1.5872 0.3236
C -1.1732 0.1934 -0.2834
C -0.0767 -0.8444 -0.3323
C 0.9379 -0.9487 0.7698
C 1.3497 -0.4509 -0.5891
H 0.2124 1.9253 0.7533
H -2.0366 -0.1949 0.2711
H -1.5668 0.3752 -1.2913
H -0.3754 -1.7882 -0.7684
H 1.2658 -1.9317 1.0704
H 0.8862 -0.2238 1.5692
H 1.9550 -1.0981 -1.2046
H 1.5689 0.6026 -0.6863

## ClBCOc1ccccc1

- 1: Cl1-B2-C3-O4 -180°; B2-C3-O4-C5 -179°; C3-O4-C5-C6 179° | 0.00
- 2: Cl1-B2-C3-O4 0°; B2-C3-O4-C5 -180°; C3-O4-C5-C6 0° | 0.05
- 3: Cl1-B2-C3-O4 -170°; B2-C3-O4-C5 65°; C3-O4-C5-C6 5° | 1.20
- 4: Cl1-B2-C3-O4 7°; B2-C3-O4-C5 74°; C3-O4-C5-C6 -177° | 2.62

18
ClBCOc1ccccc1 conformer 1, 0.00 kJ/mol
Cl 2.3504 4.1949 -1.1838
B 1.6690 3.1355 0.0208
C 0.9916 1.8191 -0.4728
O 0.4926 1.0831 0.6310
C -0.1065 -0.1127 0.3681
C -0.5593 -0.8138 1.4873
C -1.1812 -2.0399 1.3294
C -1.3611 -2.5834 0.0575
C -0.9093 -1.8815 -1.0482
C -0.2799 -0.6440 -0.9058
H 1.7492 3.4515 1.1579
H 0.1879 2.0639 -1.1795
H 1.7230 1.2282 -1.0401
H -0.4105 -0.3774 2.4643
H -1.5286 -2.5753 2.2014
H -1.8462 -3.5405 -0.0641
H -1.0418 -2.2904 -2.0400
H 0.0605 -0.1174 -1.7833

18
ClBCOc1ccccc1 conformer 2, 0.05 kJ/mol
Cl -4.3237 0.5087 0.3310
B -3.4672 -0.7863 -0.4341
C -1.9100 -0.8409 -0.4787
O -1.3024 0.2566 0.1673
C 0.0599 0.3023 0.1820
C 0.8882 -0.6546 -0.3956
C 2.2724 -0.4951 -0.3171
C 2.8288 0.5988 0.3257
C 1.9875 1.5503 0.9019
C 0.6129 1.4065 0.8329
H -4.0964 -1.6557 -0.9398
H -1.5908 -1.7921 -0.0286
H -1.6037 -0.8996 -1.5333
H 0.4808 -1.5137 -0.9043
H 2.9112 -1.2416 -0.7681
H 3.9012 0.7136 0.3800
H 2.4064 2.4089 1.4074
H -0.0548 2.1339 1.2711

18
ClBCOc1ccccc1 conformer 3, 1.20 kJ/mol
Cl 1.5580 2.0444 3.2940
B 0.5714 0.8320 2.5210
C 1.2794 -0.4306 1.9217
O 0.4297 -1.2386 1.1142
C -0.0251 -0.6657 -0.0322
C 0.3717 0.5861 -0.4956
C -0.1702 1.0807 -1.6836
C -1.0885 0.3403 -2.4088
C -1.4715 -0.9170 -1.9400
C -0.9478 -1.4188 -0.7620
H -0.6036 0.9760 2.5260
H 2.2073 -0.1862 1.3948
H 1.5685 -1.0703 2.7611
H 1.1040 1.1794 0.0320
H 0.1417 2.0539 -2.0354
H -1.5028 0.7302 -3.3267
H -2.1855 -1.5072 -2.4968
H -1.2366 -2.3887 -0.3837

18
ClBCOc1ccccc1 conformer 4, 2.62 kJ/mol
Cl -1.1415 -0.2866 2.9025
B -0.7824 1.3463 2.4493
C 0.4576 1.6986 1.5622
O 1.1875 0.6159 1.0091
C 0.6124 -0.0553 -0.0262
C 1.3315 -1.1526 -0.5037
C 0.8337 -1.9004 -1.5567
C -0.3838 -1.5672 -2.1501
C -1.0911 -0.4754 -1.6731
C -0.6019 0.2880 -0.6124
H -1.4705 2.2130 2.8796
H 0.2018 2.4381 0.7950
H 1.1618 2.2108 2.2280
H 2.2714 -1.3985 -0.0310
H 1.3968 -2.7496 -1.9173
H -0.7706 -2.1542 -2.9699
H -2.0368 -0.2041 -2.1209
H -1.1761 1.1333 -0.2645

## ClCBCc1ccco1

- 1: Cl1-C2-B3-C4 1°; C2-B3-C4-C5 97°; B3-C4-C5-C6 -71° | 0.00
- 2: Cl1-C2-B3-C4 1°; C2-B3-C4-C5 177°; B3-C4-C5-C6 119° | 3.82
- 3: Cl1-C2-B3-C4 96°; C2-B3-C4-C5 85°; B3-C4-C5-C6 73° | 3.85
- 4: Cl1-C2-B3-C4 -169°; C2-B3-C4-C5 -6°; B3-C4-C5-C6 114° | 5.18

17
ClCBCc1ccco1 conformer 1, 0.00 kJ/mol
Cl 1.1972 1.9134 2.1619
C 1.0589 2.1573 0.3910
B 1.2217 0.8761 -0.4998
C 1.4765 -0.5602 0.0455
C 0.0223 -0.9029 -0.0329
C -1.0610 -0.4938 0.6890
C -2.2091 -1.0682 0.0572
C -1.7402 -1.7645 -1.0054
O -0.3860 -1.6674 -1.0860
H 0.1104 2.6599 0.2137
H 1.8421 2.8656 0.1123
H 1.0769 1.0392 -1.6730
H 2.0353 -1.2234 -0.6068
H 1.8317 -0.6177 1.0701
H -1.0261 0.1237 1.5702
H -3.2378 -0.9766 0.3563
H -2.2129 -2.3604 -1.7633

17
ClCBCc1ccco1 conformer 2, 3.82 kJ/mol
Cl 1.8623 -2.3401 2.5502
C 0.6159 -1.0956 2.8692
B 0.0953 -0.3119 1.6223
C 0.6104 -0.5955 0.1781
C -0.0233 0.1802 -0.9135
C 0.4359 1.0641 -1.8346
C -0.7018 1.4803 -2.6030
C -1.7621 0.8160 -2.0896
O -1.3705 0.0187 -1.0558
H 1.0337 -0.4015 3.5999
H -0.2170 -1.5936 3.3687
H -0.7186 0.5308 1.8462
H 1.6922 -0.4239 0.1744
H 0.5202 -1.6739 -0.0042
H 1.4579 1.3769 -1.9556
H -0.7221 2.1749 -3.4234
H -2.8083 0.7940 -2.3292

17
ClCBCc1ccco1 conformer 3, 3.85 kJ/mol
Cl 3.0319 -2.1967 -0.4518
C 1.5368 -1.3745 -1.0746
B 0.7893 -1.4206 0.3031
C 0.8399 -0.1730 1.2512
C -0.2963 0.5690 0.6268
C -1.6462 0.3851 0.6412
C -2.1985 1.3465 -0.2651
C -1.1454 2.0280 -0.7733
O 0.0239 1.5637 -0.2510
H 1.8410 -0.3980 -1.4377
H 1.1567 -1.9910 -1.8808
H 0.1565 -2.3857 0.5919
H 0.6314 -0.3808 2.2968
H 1.7458 0.4231 1.1631
H -2.1751 -0.3385 1.2359
H -3.2350 1.5061 -0.5023
H -1.0568 2.8375 -1.4733

17
ClCBCc1ccco1 conformer 4, 5.18 kJ/mol
Cl -1.7081 -3.0163 -1.9224
C -0.8518 -1.6568 -1.1406
B 0.1064 -2.0561 0.0232
C 0.7088 -0.9516 0.9616
C 0.4422 0.4604 0.5955
C -0.2663 1.4677 1.1652
C -0.1654 2.5914 0.2793
C 0.5967 2.1807 -0.7595
O 0.9758 0.8817 -0.5892
H -0.2694 -1.1465 -1.9118
H -1.6023 -0.9367 -0.8113
H 0.3886 -3.1949 0.2220
H 0.2945 -1.1432 1.9580
H 1.7841 -1.1265 1.0740
H -0.7897 1.4180 2.1036
H -0.5962 3.5685 0.4044
H 0.9520 2.6601 -1.6521

## ClCBCc1ccncc1

- 1: Cl1-C2-B3-C4 93°; C2-B3-C4-C5 -5°; B3-C4-C5-C6 -96° | 0.00
- 2: Cl1-C2-B3-C4 94°; C2-B3-C4-C5 92°; B3-C4-C5-C6 83° | 3.86
- 3: Cl1-C2-B3-C4 92°; C2-B3-C4-C5 -144°; B3-C4-C5-C6 89° | 4.45
- 4: Cl1-C2-B3-C4 0°; C2-B3-C4-C5 180°; B3-C4-C5-C6 89° | 4.81

19
ClCBCc1ccncc1 conformer 1, 0.00 kJ/mol
Cl -1.3849 0.8129 -2.4540
C 0.4254 0.7849 -2.2143
B 0.2132 1.8917 -1.1335
C 0.0252 1.5585 0.3945
C -0.0454 0.1062 0.7475
C -1.2615 -0.5549 0.8976
C -1.2707 -1.9179 1.1684
N -0.1691 -2.6618 1.2971
C 0.9957 -2.0236 1.1563
C 1.1071 -0.6661 0.8863
H 0.6833 -0.2197 -1.8989
H 0.8725 1.0486 -3.1643
H 0.1944 3.0268 -1.4904
H -0.8423 2.0990 0.7788
H 0.8914 2.0193 0.8869
H -2.1954 -0.0180 0.8009
H -2.2116 -2.4402 1.2859
H 1.8858 -2.6302 1.2664
H 2.0869 -0.2157 0.7888

19
ClCBCc1ccncc1 conformer 2, 3.86 kJ/mol
Cl -1.7887 3.3750 -1.1364
C -1.9095 1.5587 -1.0537
B -0.3491 1.4651 -1.0875
C 0.4720 1.3741 0.2512
C 0.6006 -0.1136 0.4563
C 1.6012 -0.8501 -0.1768
C 1.6454 -2.2277 -0.0067
N 0.7723 -2.9166 0.7330
C -0.1872 -2.2082 1.3331
C -0.3171 -0.8294 1.2239
H -2.4250 1.3165 -0.1305
H -2.4730 1.2419 -1.9227
H 0.1947 1.4253 -2.1449
H 1.4600 1.8234 0.1683
H -0.0552 1.8225 1.0931
H 2.3423 -0.3557 -0.7902
H 2.4207 -2.8089 -0.4892
H -0.8882 -2.7731 1.9345
H -1.1163 -0.3193 1.7451

19
ClCBCc1ccncc1 conformer 3, 4.45 kJ/mol
Cl 0.9646 -1.9197 -2.4189
C 2.2597 -0.6409 -2.2810
B 1.2329 0.2011 -1.4574
C 1.1872 0.0928 0.1095
C -0.1902 0.1865 0.6950
C -0.9736 -0.9515 0.8709
C -2.2565 -0.8241 1.3863
N -2.8094 0.3411 1.7338
C -2.0551 1.4290 1.5594
C -0.7625 1.4043 1.0520
H 3.0988 -1.0972 -1.7679
H 2.5128 -0.3385 -3.2895
H 0.4911 0.9229 -2.0442
H 1.6893 -0.8117 0.4580
H 1.7899 0.9394 0.4654
H -0.5906 -1.9287 0.6084
H -2.8726 -1.7025 1.5305
H -2.5070 2.3702 1.8462
H -0.2089 2.3276 0.9435

19
ClCBCc1ccncc1 conformer 4, 4.81 kJ/mol
Cl -3.6527 -0.9133 1.6778
C -3.3128 -0.3713 0.0066
B -1.8117 -0.0988 -0.3298
C -0.6721 -0.2842 0.7184
C 0.7168 0.0082 0.2448
C 1.2668 1.2841 0.3377
C 2.5437 1.5160 -0.1570
N 3.3037 0.5791 -0.7294
C 2.7736 -0.6438 -0.8123
C 1.5068 -0.9734 -0.3483
H -3.9042 0.5292 -0.1677
H -3.7149 -1.1302 -0.6667
H -1.5885 0.2638 -1.4451
H -0.7536 -1.3092 1.1000
H -0.9346 0.3354 1.5847
H 0.7117 2.0928 0.7945
H 2.9803 2.5045 -0.0891
H 3.3963 -1.4004 -1.2727
H 1.1452 -1.9885 -0.4464